## Conformers of CO[C@@H]1CO[C@H]2OCCCC[C@@H]21, computed (isolated molecules, atoms numbered as in the SMILES, hydrogens last, from a machine-learned potential, ±0.1 kcal/mol)

conformer  shape              energy above the lowest (kcal/mol)
1          C1-O2-C3-C4 -80°   0.00
2          C1-O2-C3-C4 51°    1.18
3          C1-O2-C3-C4 -80°   1.18
4          C1-O2-C3-C4 -150°  1.26
5          C1-O2-C3-C4 -156°  2.02